Heats of reaction (computed, gas phase, 298.15 K, ±0.8 kcal/mol)

reaction: type; heat of reaction (kcal/mol)
- CC(=O)OC1COC(C(N)=O)C1 + O (water) -> CC(=O)OC1COC(C(=O)O)C1 + N (ammonia): hydrolysis of the C(=O)-N bond; 5.2
- CC(C)CCc1cccc(C=O)c1 + ClCl (chlorine) -> CC(C)CCc1ccc(Cl)c(C=O)c1 + Cl (hydrogen chloride): chlorination of the aromatic ring; -27.4